## Calculated bond dissociation enthalpy by substituent (isolated molecules, 298.15 K, ±0.6 kcal/mol)

substituent	molecule	product	bond dissociation enthalpy (kcal/mol)
vinyl	C=CC1CCN(OC)C1	C=C[C]1CCN(OC)C1 + [H]	82.6
phenyl	CON1CCC(c2ccccc2)C1	CON1CC[C](c2ccccc2)C1 + [H]	84.8
ethynyl	C#CC1CCN(OC)C1	C#C[C]1CCN(OC)C1 + [H]	86.7
formyl	CON1CCC(C=O)C1	CON1CC[C](C=O)C1 + [H]	87.6
acetyl	CON1CCC(C(C)=O)C1	CON1CC[C](C(C)=O)C1 + [H]	88.7
cyano	CON1CCC(C#N)C1	CON1CC[C](C#N)C1 + [H]	89.9
methoxycarbonyl	COC(=O)C1CCN(OC)C1	COC(=O)[C]1CCN(OC)C1 + [H]	90.8
carboxy	CON1CCC(C(=O)O)C1	CON1CC[C](C(=O)O)C1 + [H]	90.9
dimethylamino	CON1CCC(N(C)C)C1	CON1CC[C](N(C)C)C1 + [H]	91.6
amino	CON1CCC(N)C1	CON1CC[C](N)C1 + [H]	91.9
methylthio	CON1CCC(SC)C1	CON1CC[C](SC)C1 + [H]	91.9
mercapto	CON1CCC(S)C1	CON1CC[C](S)C1 + [H]	92.4
carbamoyl	CON1CCC(C(N)=O)C1	CON1CC[C](C(N)=O)C1 + [H]	92.6
acetamido	CON1CCC(NC(C)=O)C1	CON1CC[C](NC(C)=O)C1 + [H]	94.4
cyclopropyl	CON1CCC(C2CC2)C1	CON1CC[C](C2CC2)C1 + [H]	94.5
nitro	CON1CCC([N+](=O)[O-])C1	CON1CC[C]([N+](=O)[O-])C1 + [H]	94.7
methoxy	COC1CCN(OC)C1	CO[C]1CCN(OC)C1 + [H]	95.5
tert-butyl	CON1CCC(C(C)(C)C)C1	CON1CC[C](C(C)(C)C)C1 + [H]	95.6
methyl	CON1CCC(C)C1	CON1CC[C](C)C1 + [H]	95.8
chloro	CON1CCC(Cl)C1	CON1CC[C](Cl)C1 + [H]	96.2
ethyl	CCC1CCN(OC)C1	CC[C]1CCN(OC)C1 + [H]	96.3
isopropyl	CON1CCC(C(C)C)C1	CON1CC[C](C(C)C)C1 + [H]	96.4
benzyl	CON1CCC(Cc2ccccc2)C1	CON1CC[C](Cc2ccccc2)C1 + [H]	96.6
aminomethyl	CON1CCC(CN)C1	CON1CC[C](CN)C1 + [H]	96.6
hydroxy	CON1CCC(O)C1	CON1CC[C](O)C1 + [H]	96.7
bromo	CON1CCC(Br)C1	CON1CC[C](Br)C1 + [H]	97.0
H	CON1CCCC1	CON1C[CH]CC1 + [H]	97.9
hydroxymethyl	CON1CCC(CO)C1	CON1CC[C](CO)C1 + [H]	97.9
methylsulfonyl	CON1CCC(S(C)(=O)=O)C1	CON1CC[C](S(C)(=O)=O)C1 + [H]	98.0
acetoxy	CON1CCC(OC(C)=O)C1	CON1CC[C](OC(C)=O)C1 + [H]	98.8
trifluoromethyl	CON1CCC(C(F)(F)F)C1	CON1CC[C](C(F)(F)F)C1 + [H]	99.8
fluoro	CON1CCC(F)C1	CON1CC[C](F)C1 + [H]	99.9

substituent	molecule	product	bond dissociation enthalpy (kcal/mol)
tert-butyl	CC(C)(C)c1cccc2ccc([N+](=O)[O-])cc12	CC(C)(C)c1[c]ccc2ccc([N+](=O)[O-])cc12 + [H]	110.3
acetyl	CC(=O)c1cccc2ccc([N+](=O)[O-])cc12	CC(=O)c1[c]ccc2ccc([N+](=O)[O-])cc12 + [H]	111.2
isopropyl	CC(C)c1cccc2ccc([N+](=O)[O-])cc12	CC(C)c1[c]ccc2ccc([N+](=O)[O-])cc12 + [H]	111.9
carbamoyl	NC(=O)c1cccc2ccc([N+](=O)[O-])cc12	NC(=O)c1[c]ccc2ccc([N+](=O)[O-])cc12 + [H]	111.9
dimethylamino	CN(C)c1cccc2ccc([N+](=O)[O-])cc12	CN(C)c1[c]ccc2ccc([N+](=O)[O-])cc12 + [H]	112.7
ethyl	CCc1cccc2ccc([N+](=O)[O-])cc12	CCc1[c]ccc2ccc([N+](=O)[O-])cc12 + [H]	112.7
aminomethyl	NCc1cccc2ccc([N+](=O)[O-])cc12	NCc1[c]ccc2ccc([N+](=O)[O-])cc12 + [H]	112.9
cyclopropyl	O=[N+]([O-])c1ccc2cccc(C3CC3)c2c1	O=[N+]([O-])c1ccc2cc[c]c(C3CC3)c2c1 + [H]	113.0
methyl	Cc1cccc2ccc([N+](=O)[O-])cc12	Cc1[c]ccc2ccc([N+](=O)[O-])cc12 + [H]	113.0
hydroxymethyl	O=[N+]([O-])c1ccc2cccc(CO)c2c1	O=[N+]([O-])c1ccc2cc[c]c(CO)c2c1 + [H]	113.0
mercapto	O=[N+]([O-])c1ccc2cccc(S)c2c1	O=[N+]([O-])c1ccc2cc[c]c(S)c2c1 + [H]	113.0
vinyl	C=Cc1cccc2ccc([N+](=O)[O-])cc12	C=Cc1[c]ccc2ccc([N+](=O)[O-])cc12 + [H]	113.0
acetamido	CC(=O)Nc1cccc2ccc([N+](=O)[O-])cc12	CC(=O)Nc1[c]ccc2ccc([N+](=O)[O-])cc12 + [H]	113.1
H	O=[N+]([O-])c1ccc2ccccc2c1	O=[N+]([O-])c1ccc2cc[c]cc2c1 + [H]	113.2
methoxy	COc1cccc2ccc([N+](=O)[O-])cc12	COc1[c]ccc2ccc([N+](=O)[O-])cc12 + [H]	113.3
methoxycarbonyl	COC(=O)c1cccc2ccc([N+](=O)[O-])cc12	COC(=O)c1[c]ccc2ccc([N+](=O)[O-])cc12 + [H]	113.4
carboxy	O=C(O)c1cccc2ccc([N+](=O)[O-])cc12	O=C(O)c1[c]ccc2ccc([N+](=O)[O-])cc12 + [H]	113.5
methylthio	CSc1cccc2ccc([N+](=O)[O-])cc12	CSc1[c]ccc2ccc([N+](=O)[O-])cc12 + [H]	113.6
formyl	O=Cc1cccc2ccc([N+](=O)[O-])cc12	O=Cc1[c]ccc2ccc([N+](=O)[O-])cc12 + [H]	113.6
amino	Nc1cccc2ccc([N+](=O)[O-])cc12	Nc1[c]ccc2ccc([N+](=O)[O-])cc12 + [H]	113.8
hydroxy	O=[N+]([O-])c1ccc2cccc(O)c2c1	O=[N+]([O-])c1ccc2cc[c]c(O)c2c1 + [H]	114.0
bromo	O=[N+]([O-])c1ccc2cccc(Br)c2c1	O=[N+]([O-])c1ccc2cc[c]c(Br)c2c1 + [H]	114.2
trifluoromethyl	O=[N+]([O-])c1ccc2cccc(C(F)(F)F)c2c1	O=[N+]([O-])c1ccc2cc[c]c(C(F)(F)F)c2c1 + [H]	114.3
ethynyl	C#Cc1cccc2ccc([N+](=O)[O-])cc12	C#Cc1[c]ccc2ccc([N+](=O)[O-])cc12 + [H]	114.4
chloro	O=[N+]([O-])c1ccc2cccc(Cl)c2c1	O=[N+]([O-])c1ccc2cc[c]c(Cl)c2c1 + [H]	114.8
cyano	N#Cc1cccc2ccc([N+](=O)[O-])cc12	N#Cc1[c]ccc2ccc([N+](=O)[O-])cc12 + [H]	114.9
methylsulfonyl	CS(=O)(=O)c1cccc2ccc([N+](=O)[O-])cc12	CS(=O)(=O)c1[c]ccc2ccc([N+](=O)[O-])cc12 + [H]	115.1
acetoxy	CC(=O)Oc1cccc2ccc([N+](=O)[O-])cc12	CC(=O)Oc1[c]ccc2ccc([N+](=O)[O-])cc12 + [H]	115.2
nitro	O=[N+]([O-])c1ccc2cccc([N+](=O)[O-])c2c1	O=[N+]([O-])c1ccc2cc[c]c([N+](=O)[O-])c2c1 + [H]	115.6
fluoro	O=[N+]([O-])c1ccc2cccc(F)c2c1	O=[N+]([O-])c1ccc2cc[c]c(F)c2c1 + [H]	115.9

substituent	molecule	product	bond dissociation enthalpy (kcal/mol)
dimethylamino	CN(C)c1cccc(C(=O)NC[N+](=O)[O-])c1	CN(C)c1c[c]cc(C(=O)NC[N+](=O)[O-])c1 + [H]	112.6
tert-butyl	CC(C)(C)c1cccc(C(=O)NC[N+](=O)[O-])c1	CC(C)(C)c1c[c]cc(C(=O)NC[N+](=O)[O-])c1 + [H]	112.8
amino	Nc1cccc(C(=O)NC[N+](=O)[O-])c1	Nc1c[c]cc(C(=O)NC[N+](=O)[O-])c1 + [H]	112.9
isopropyl	CC(C)c1cccc(C(=O)NC[N+](=O)[O-])c1	CC(C)c1c[c]cc(C(=O)NC[N+](=O)[O-])c1 + [H]	112.9
ethyl	CCc1cccc(C(=O)NC[N+](=O)[O-])c1	CCc1c[c]cc(C(=O)NC[N+](=O)[O-])c1 + [H]	112.9
cyclopropyl	O=C(NC[N+](=O)[O-])c1cccc(C2CC2)c1	O=C(NC[N+](=O)[O-])c1c[c]cc(C2CC2)c1 + [H]	112.9
methyl	Cc1cccc(C(=O)NC[N+](=O)[O-])c1	Cc1c[c]cc(C(=O)NC[N+](=O)[O-])c1 + [H]	113.0
aminomethyl	NCc1cccc(C(=O)NC[N+](=O)[O-])c1	NCc1c[c]cc(C(=O)NC[N+](=O)[O-])c1 + [H]	113.0
methylthio	CSc1cccc(C(=O)NC[N+](=O)[O-])c1	CSc1c[c]cc(C(=O)NC[N+](=O)[O-])c1 + [H]	113.0
hydroxymethyl	O=C(NC[N+](=O)[O-])c1cccc(CO)c1	O=C(NC[N+](=O)[O-])c1c[c]cc(CO)c1 + [H]	113.1
methoxy	COc1cccc(C(=O)NC[N+](=O)[O-])c1	COc1c[c]cc(C(=O)NC[N+](=O)[O-])c1 + [H]	113.1
vinyl	C=Cc1cccc(C(=O)NC[N+](=O)[O-])c1	C=Cc1c[c]cc(C(=O)NC[N+](=O)[O-])c1 + [H]	113.1
H	O=C(NC[N+](=O)[O-])c1ccccc1	O=C(NC[N+](=O)[O-])c1c[c]ccc1 + [H]	113.1
mercapto	O=C(NC[N+](=O)[O-])c1cccc(S)c1	O=C(NC[N+](=O)[O-])c1c[c]cc(S)c1 + [H]	113.2
hydroxy	O=C(NC[N+](=O)[O-])c1cccc(O)c1	O=C(NC[N+](=O)[O-])c1c[c]cc(O)c1 + [H]	113.2
acetamido	CC(=O)Nc1cccc(C(=O)NC[N+](=O)[O-])c1	CC(=O)Nc1c[c]cc(C(=O)NC[N+](=O)[O-])c1 + [H]	113.2
bromo	O=C(NC[N+](=O)[O-])c1cccc(Br)c1	O=C(NC[N+](=O)[O-])c1c[c]cc(Br)c1 + [H]	113.3
carbamoyl	NC(=O)c1cccc(C(=O)NC[N+](=O)[O-])c1	NC(=O)c1c[c]cc(C(=O)NC[N+](=O)[O-])c1 + [H]	113.3
acetyl	CC(=O)c1cccc(C(=O)NC[N+](=O)[O-])c1	CC(=O)c1c[c]cc(C(=O)NC[N+](=O)[O-])c1 + [H]	113.3
chloro	O=C(NC[N+](=O)[O-])c1cccc(Cl)c1	O=C(NC[N+](=O)[O-])c1c[c]cc(Cl)c1 + [H]	113.3
ethynyl	C#Cc1cccc(C(=O)NC[N+](=O)[O-])c1	C#Cc1c[c]cc(C(=O)NC[N+](=O)[O-])c1 + [H]	113.4
acetoxy	CC(=O)Oc1cccc(C(=O)NC[N+](=O)[O-])c1	CC(=O)Oc1c[c]cc(C(=O)NC[N+](=O)[O-])c1 + [H]	113.4
methoxycarbonyl	COC(=O)c1cccc(C(=O)NC[N+](=O)[O-])c1	COC(=O)c1c[c]cc(C(=O)NC[N+](=O)[O-])c1 + [H]	113.4
fluoro	O=C(NC[N+](=O)[O-])c1cccc(F)c1	O=C(NC[N+](=O)[O-])c1c[c]cc(F)c1 + [H]	113.5
carboxy	O=C(O)c1cccc(C(=O)NC[N+](=O)[O-])c1	O=C(O)c1c[c]cc(C(=O)NC[N+](=O)[O-])c1 + [H]	113.5
formyl	O=Cc1cccc(C(=O)NC[N+](=O)[O-])c1	O=Cc1c[c]cc(C(=O)NC[N+](=O)[O-])c1 + [H]	113.5
methylsulfonyl	CS(=O)(=O)c1cccc(C(=O)NC[N+](=O)[O-])c1	CS(=O)(=O)c1c[c]cc(C(=O)NC[N+](=O)[O-])c1 + [H]	113.7
trifluoromethyl	O=C(NC[N+](=O)[O-])c1cccc(C(F)(F)F)c1	O=C(NC[N+](=O)[O-])c1c[c]cc(C(F)(F)F)c1 + [H]	113.8
cyano	N#Cc1cccc(C(=O)NC[N+](=O)[O-])c1	N#Cc1c[c]cc(C(=O)NC[N+](=O)[O-])c1 + [H]	113.8
nitro	O=C(NC[N+](=O)[O-])c1cccc([N+](=O)[O-])c1	O=C(NC[N+](=O)[O-])c1c[c]cc([N+](=O)[O-])c1 + [H]	113.9